# Geometry, computed (isolated molecules, Å, at the energy minimum)

## NCN1CCN(Cc2ccccc2)CC1, C12H19N3

34
NCN1CCN(Cc2ccccc2)CC1 C12H19N3
H 0.8017 2.7054 0.2303
C 1.9003 -4.5018 -0.0724
N -1.0255 2.3216 -0.7590
H 0.2086 1.4937 2.2735
H -1.7273 -0.2447 -0.2948
C 0.0015 -1.0146 1.5860
H -0.2753 -0.9599 -1.0257
H 0.4958 -0.7488 2.5234
H -1.1308 0.9668 -2.3330
H -0.6494 3.4288 0.9554
H 2.3811 -5.3760 -0.4879
H -1.0493 -1.2454 1.8278
H -1.3893 3.1588 -2.5973
H 3.6628 -3.2792 -0.1846
H 0.5177 1.2407 -1.7324
N -1.6732 4.5845 -1.0223
H -1.5216 5.4336 -1.5477
C 2.0021 -2.1979 0.6306
C -0.0555 -3.4193 0.8249
H -1.1013 -3.4557 1.1030
H 0.0686 3.7936 -1.8146
N 0.0985 0.1381 0.7027
C 2.6200 -3.3212 0.0975
C -0.9701 3.4724 -1.6352
H -2.6668 4.3967 -1.0124
H -1.4406 1.2213 1.6754
C -0.3868 1.3365 1.3730
C 0.6571 -2.2377 1.0023
C -0.2631 2.5394 0.4633
C -0.5371 1.1287 -1.4322
C -0.6612 -0.0743 -0.5212
C 0.5609 -4.5489 0.2915
H 2.5532 -1.2752 0.7538
H -0.0057 -5.4600 0.1585

Rotational constants (GHz): 1.821, 0.246, 0.240

## CC(=O)n1nnc(C=O)n1, C4H4N4O2

14
CC(=O)n1nnc(C=O)n1 C4H4N4O2
O 0.1992 2.2476 -1.1493
C -0.9982 -1.4847 -0.2981
C 0.6021 1.5847 -0.2453
C 1.6278 1.9642 0.7719
H 2.4631 1.2681 0.7399
O -2.1050 -3.5728 -0.3656
H 1.2022 1.9105 1.7713
H -2.4924 -2.1345 -1.7354
N -0.8463 -0.2959 -0.8533
N 0.0684 0.2470 -0.0652
N -0.2009 -1.6621 0.7955
N 0.4655 -0.5633 0.9295
C -1.9454 -2.4808 -0.8464
H 1.9600 2.9718 0.5506

Rotational constants (GHz): 4.407, 0.776, 0.662

## O=C(Nc1nn[nH]c1Br)[C@H]1CCCC[C@@H]1B(O)O, C9H14BBrN4O3

32
O=C(Nc1nn[nH]c1Br)[C@H]1CCCC[C@@H]1B(O)O C9H14BBrN4O3
C -0.7839 1.7526 -2.1844
H 1.0069 -1.6445 -1.3959
H -1.6012 1.1098 1.7394
H 1.3032 0.1505 -3.0738
N 1.2084 -0.9479 1.3949
C 0.1847 0.1596 -0.5079
B -1.0292 2.3199 0.3542
H -1.8761 0.6219 -0.7287
C 1.2618 -1.7520 2.5300
O -0.7240 3.6268 0.1015
C 0.3312 -0.3442 -2.9834
H 0.8717 -2.9062 5.4080
H 1.1528 0.6739 -0.5293
H -0.6513 1.1081 -4.2427
C -0.9358 1.1849 -0.7682
H -1.5908 2.4612 -2.3844
H 0.1573 2.3131 -2.2551
N 1.9784 -2.9037 2.5434
N 1.0934 -2.6598 4.4590
H -1.7414 0.1547 -3.2489
C 0.1968 -0.9374 -1.5875
N 1.8801 -3.4525 3.7225
O -1.4214 2.0500 1.6233
O -1.0423 -0.7246 1.3717
H 2.0480 -0.8989 0.8434
Br -0.3261 -0.2222 4.4995
H 0.3117 -1.1427 -3.7257
C 0.6897 -1.5740 3.7647
C -0.7748 0.6663 -3.2531
C 0.0339 -0.5264 0.8331
H -0.7406 -1.4950 -1.5120
H -0.4711 3.7786 -0.8081

Rotational constants (GHz): 0.558, 0.202, 0.155

## C1CC1[C@H]1N[C@H]1[C@@H]1CO1, C7H11NO

20
C1CC1[C@H]1N[C@H]1[C@@H]1CO1 C7H11NO
H 2.7850 0.0934 -0.3986
C 0.7756 0.0918 -1.3366
H 0.5205 0.5499 1.4592
H -1.6667 -1.8461 -0.2330
C 1.6299 -0.9681 -1.9761
C -0.5329 0.7847 1.3816
H 0.9205 1.1035 -1.6915
C -0.6382 -0.2415 -0.9996
C 1.9128 -0.5187 -0.5713
H -2.3001 1.0943 2.6561
H -0.6932 1.3701 3.5033
C -1.2737 0.0963 0.2959
H 1.1833 -1.9448 -2.0927
H 1.6517 -1.2069 0.2176
H -1.3112 -0.2505 -1.8501
H 2.3095 -0.6729 -2.7603
N -0.8588 -1.2876 0.0105
H -2.3338 0.3209 0.2748
C -1.2329 1.2601 2.5720
O -0.8473 2.1722 1.5390

Rotational constants (GHz): 3.529, 1.015, 0.912